Calculated reaction enthalpies from bond strengths (isolated molecules, 298.15 K, bond dissociation enthalpies in kcal/mol, from a machine-learned potential, ±0.7 kcal/mol)

CC(=O)Oc1ccc2cccc(S(C)(=O)=O)c2c1 + S → CS(=O)(=O)c1cccc2ccc(S)cc12 + CC(=O)O
Broken: C-O in CC(=O)Oc1ccc2cccc(S(C)(=O)=O)c2c1 101.4, S-H in S 90.9
Formed: C-S in CS(=O)(=O)c1cccc2ccc(S)cc12 88.4, O-H in CC(=O)O 109.3
ΔH = 192.3 - 197.7 = -5.4 kcal/mol